Reaction enthalpies from bond strengths (computed, isolated molecules, 298.15 K, bond dissociation enthalpies in kcal/mol, ±0.6 kcal/mol)

CC(C)(C)c1c[nH]c2cc(C(F)(F)F)ccc12 + Cl -> CC(C)(C)c1c[nH]c2cc(C(F)(F)F)c(Cl)cc12 + [H][H]: ΔH 18.2 kcal/mol
  broken: C-H in CC(C)(C)c1c[nH]c2cc(C(F)(F)F)ccc12 114.3, Cl-H in Cl 103.0
  formed: C-Cl in CC(C)(C)c1c[nH]c2cc(C(F)(F)F)c(Cl)cc12 95.0, H-H in [H][H] 104.1

CC(C)(C)c1c[nH]c2cc(C(N)=O)ccc12 + C -> CC(C)(C)C + NC(=O)c1ccc2cc[nH]c2c1: ΔH 3.9 kcal/mol
  broken: C-C in CC(C)(C)c1c[nH]c2cc(C(N)=O)ccc12 106.8, C-H in C 104.7
  formed: C-C in CC(C)(C)C 87.6, C-H in NC(=O)c1ccc2cc[nH]c2c1 120.0

CC(C)(C)c1c[nH]c2cc(C3CC3)ccc12 + ClCl -> CC(C)(CCl)c1c[nH]c2cc(C3CC3)ccc12 + Cl: ΔH -29.1 kcal/mol
  broken: C-H in CC(C)(C)c1c[nH]c2cc(C3CC3)ccc12 102.2, Cl-Cl in ClCl 57.8
  formed: C-Cl in CC(C)(CCl)c1c[nH]c2cc(C3CC3)ccc12 86.1, H-Cl in Cl 103.0

CC(C)(C)c1c[nH]c2cc(CO)ccc12 + ClCl -> Cl + CC(C)(C)c1c[nH]c2cc(C(O)Cl)ccc12: ΔH -33.5 kcal/mol
  broken: H-C in CC(C)(C)c1c[nH]c2cc(CO)ccc12 83.0, Cl-Cl in ClCl 57.8
  formed: H-Cl in Cl 103.0, C-Cl in CC(C)(C)c1c[nH]c2cc(C(O)Cl)ccc12 71.3